Computed conformers of O=C(O)[C@H]1C[C@@H](C(F)(F)F)CCC1=O (gas phase, atoms numbered as in the SMILES, hydrogens last, from a machine-learned potential, ±0.4 kJ/mol):

conformer	shape	energy above the lowest (kJ/mol)
1	O1-C2-O3-H15 -4°; O1-C2-C4-C5 -24°; C5-C6-C7-F8 62°	0.00
2	O1-C2-O3-H15 -178°; O1-C2-C4-C5 49°; C5-C6-C7-F8 -59°; hydrogen bond O3-H···O14 1.71 Å	0.23
3	O1-C2-O3-H15 -171°; O1-C2-C4-C5 22°; C5-C6-C7-F8 68°; hydrogen bond O3-H···O14 1.75 Å	8.77
4	O1-C2-O3-H15 3°; O1-C2-C4-C5 128°; C5-C6-C7-F8 67°	14.67